Computed isomers (gas phase, 298.15 K)

C7H10F3NO2 (±0.01 eV)

| isomer | enthalpy above the lowest of these (eV) |
| --- | --- |
| CN(C)[C@@H](C=O)/C=C/OC(F)(F)F | 0.034 |
| CN(C)[C@@H](C=O)/C=C\OC(F)(F)F | 0.000 |

C4H8O2S (±0.007 eV)

| isomer | enthalpy above the lowest of these (eV) |
| --- | --- |
| C=C[C@@H](O)[S@@](C)=O | 0.030 |
| C=C[C@@H](O)[S@](C)=O | 0.000 |

C13H12N2OS (±0.03 eV)

| isomer | enthalpy above the lowest of these (eV) |
| --- | --- |
| N#C[C@@](N)(COc1ccccc1)c1cccs1 | 1.059 |
| O=C(Cc1cscn1)c1cccc2c1NCC2 | 0.000 |

C11H17NO2 (±0.01 eV)

| isomer | enthalpy above the lowest of these (eV) |
| --- | --- |
| C=C/C=C(\NC(C)=O)C(=O)C(C)(C)C | 0.000 |
| C=C/C=C(/NC(C)=O)C(=O)C(C)(C)C | 0.067 |